**Reaction energies (calculated, gas phase, 298.15 K, ±0.017 to 0.04 eV)**

reaction: heat of reaction (eV) | Gibbs energy of reaction (eV)
CC(=O)NCC(=NO)c1ccccc1 + nitric acid, O[N+](=O)[O-] ⇌ CC(=O)NCC(=NO)c1cccc([N+](=O)[O-])c1 + water, O: -1.322 | -1.247
CC(=O)NCC(=NO)c1ccccc1 + chlorine, ClCl ⇌ CC(=O)NCC(=NO)c1ccc(Cl)cc1 + hydrogen chloride, Cl: -1.283 | -1.259
CC(=O)NCC(=NO)c1ccccc1 + nitric acid, O[N+](=O)[O-] ⇌ CC(=O)NCC(=NO)c1ccccc1[N+](=O)[O-] + water, O: -1.190 | -1.115
CC(=O)NCC(=NO)c1ccccc1 + water, O ⇌ acetic acid, CC(=O)O + NCC(=NO)c1ccccc1: 0.328 | 0.249
CC(=O)NCC(=NO)c1ccccc1 + chlorine, ClCl ⇌ CC(=O)NCC(=NO)c1ccccc1Cl + hydrogen chloride, Cl: -1.193 | -1.177
CC(=O)NCC(=NO)c1ccccc1 + chlorine, ClCl ⇌ O=C(CCl)NCC(=NO)c1ccccc1 + hydrogen chloride, Cl: -1.160 | -1.103
CC(=O)NCC(=NO)c1ccccc1 + hydrogen, [H][H] ⇌ CC(=O)NCC(NO)c1ccccc1: -0.601 | -0.194
CC(=O)NCC(=NO)c1ccccc1 + methane, C ⇌ CC(=O)NCC=NO + toluene, Cc1ccccc1: 0.365 | 0.189
BCC#CC + methane, C ⇌ BCC + propyne, C#CC: 0.359 | 0.322
BCC#CC + chlorine, ClCl ⇌ BCC#CCCl + hydrogen chloride, Cl: -0.999 | -0.981
BCC#CC + hydrogen, [H][H] ⇌ BCC=CC: -1.689 | -1.241
BCC#CC + methane, C ⇌ BCC#C + ethane, CC: 0.340 | 0.343
BCC#CC + chlorine, ClCl ⇌ BC(Cl)C#CC + hydrogen chloride, Cl: -1.075 | -1.067